Calculated bonds broken and formed (gas phase, 298.15 K, bond dissociation enthalpies in kcal/mol, ±0.5 kcal/mol)

CC(C)C1=CC1C=O + hydrogen bromide, Br -> O=CBr + CC(C)C1=CC1
Broken: C-C in CC(C)C1=CC1C=O 87.9, Br-H in hydrogen bromide, Br 87.2
Formed: C-Br in O=CBr 67.7, C-H in CC(C)C1=CC1 99.2
ΔH = 175.1 - 166.9 = 8.2 kcal/mol